**Calculated bond lengths and angles (gas phase, atoms numbered as in the SMILES, hydrogens last)**

CC(=O)O/C=C/Oc1ccccc1

bond,length (Å)
C1-C2,1.497
C2=O3,1.199
C2-O4,1.361
O4-C5,1.381
C5=C6,1.327
C6-O7,1.368
O7-C8,1.373
C8:C9,1.389
C9:C10,1.394
C10:C11,1.387
C11:C12,1.394
C12:C13,1.386
C13:C8,1.392

angle,value (degrees)
C1-C2-O3,126.3
C1-C2-O4,110.1
O3-C2-O4,123.6
C2-O4-C5,116.6
O4-C5-C6,118.1
C5-C6-O7,119.5
C6-O7-C8,116.7
O7-C8-C9,123.1
O7-C8-C13,116.0
C9-C8-C13,120.8
C8-C9-C10,119.1
C9-C10-C11,120.7
C10-C11-C12,119.5
C11-C12-C13,120.5

CC(=O)O/C=C\Oc1ccccc1

bond,length (Å)
C1-C2,1.496
C2=O3,1.200
C2-O4,1.362
O4-C5,1.376
C5=C6,1.329
C6-O7,1.363
O7-C8,1.373
C8:C9,1.391
C9:C10,1.387
C10:C11,1.393
C11:C12,1.388
C12:C13,1.393
C13:C8,1.389

angle,value (degrees)
C1-C2-O3,126.3
C1-C2-O4,110.0
O3-C2-O4,123.6
C2-O4-C5,116.5
O4-C5-C6,120.1
C5-C6-O7,121.9
C6-O7-C8,117.1
O7-C8-C9,116.1
O7-C8-C13,123.0
C9-C8-C13,120.9
C8-C9-C10,119.4
C9-C10-C11,120.5
C10-C11-C12,119.5
C11-C12-C13,120.7